Electron affinities of radicals (calculated, isolated molecules, 298.15 K, from a machine-learned potential, ±0.6 kcal/mol):

radical	anion	electron affinity (kcal/mol)
[NH]NC1OCNC(F)(OC(=O)c2cncnc2S(N)(=O)=O)C1(F)Br	[NH-]NC1OCNC(F)(OC(=O)c2cncnc2S(N)(=O)=O)C1(F)Br	39.4
N[N]C1OCNC(F)(OC(=O)c2cncnc2S(N)(=O)=O)C1(F)Br	N[N-]C1OCNC(F)(OC(=O)c2cncnc2S(N)(=O)=O)C1(F)Br	42.9
[NH]S(=O)(=O)c1ncncc1C(=O)OC1(F)NCOC(NN)C1(F)Br	[NH-]S(=O)(=O)c1ncncc1C(=O)OC1(F)NCOC(NN)C1(F)Br	95.8
COC(C)=N[CH]S(C)(=O)=O	COC(C)=N[CH-]S(C)(=O)=O	42.4
[CH2]S(=O)(=O)CN=C(C)OC	[CH2-]S(=O)(=O)CN=C(C)OC	52.5
[CH2]S(=O)(=O)c1cc(C#Cc2cnnnc2)c(O)nn1	[CH2-]S(=O)(=O)c1cc(C#Cc2cnnnc2)c(O)nn1	67.4
CS(=O)(=O)c1cc(C#Cc2cnnnc2)c([O])nn1	CS(=O)(=O)c1cc(C#Cc2cnnnc2)c([O-])nn1	101.9
[CH2]C(=O)OC1CN(F)CCO1	[CH2-]C(=O)OC1CN(F)CCO1	50.6
[CH2]C(=O)COCC1CC1	[CH2-]C(=O)COCC1CC1	45.6
CC(=O)[CH]OCC1CC1	CC(=O)[CH-]OCC1CC1	33.1